Bond strengths (calculated, isolated molecules, 298.15 K, machine-learned potential, ±1.8 kJ/mol):

**C#CCCCCF**

bond: radicals formed, bond dissociation enthalpy (kJ/mol)
- C-C: [C]#C + [CH2]CCCF, 525
- C-C: C#C[CH2] + [CH2]CCF, 330
- C-C: C#CC[CH2] + [CH2]CF, 383
- C-C: C#CCC[CH2] + [CH2]F, 386
- C-F: C#CCCC[CH2] + fluorine atom ([F]), 474
- C-H: [C]#CCCCCF + hydrogen atom ([H]), 557
- C-H: C#C[CH]CCCF + hydrogen atom ([H]), 372
- C-H: C#CC[CH]CCF + hydrogen atom ([H]), 420
- C-H: C#CCC[CH]CF + hydrogen atom ([H]), 420
- C-H: C#CCCC[CH]F + hydrogen atom ([H]), 416

**C#CCCCCO**

- C-C: [C]#C + [CH2]CCCO, 526
- C-C: C#C[CH2] + [CH2]CCO, 331
- C-C: C#CC[CH2] + [CH2]CO, 379
- C-C: C#CCC[CH2] + [CH2]O, 363
- C-O: C#CCCC[CH2] + hydroxyl radical ([OH]), 395
- C-H: [C]#CCCCCO + hydrogen atom ([H]), 557
- C-H: C#C[CH]CCCO + hydrogen atom ([H]), 370
- C-H: C#CC[CH]CCO + hydrogen atom ([H]), 414
- C-H: C#CCC[CH]CO + hydrogen atom ([H]), 418
- C-H: C#CCCC[CH]O + hydrogen atom ([H]), 398
- O-H: C#CCCCC[O] + hydrogen atom ([H]), 438

**C#CCCCS(C)(=O)=O**

- C-C: [C]#C + [CH2]CCS(C)(=O)=O, 525
- C-C: C#C[CH2] + [CH2]CS(C)(=O)=O, 326
- C-C: C#CC[CH2] + [CH2]S(C)(=O)=O, 392
- C-S: C#CCC[CH2] + C[S](=O)=O, 303
- C-S: C#CCCC[S](=O)=O + methyl radical ([CH3]), 299
- C-H: [C]#CCCCS(C)(=O)=O + hydrogen atom ([H]), 557
- C-H: C#C[CH]CCS(C)(=O)=O + hydrogen atom ([H]), 372
- C-H: C#CC[CH]CS(C)(=O)=O + hydrogen atom ([H]), 412
- C-H: C#CCC[CH]S(C)(=O)=O + hydrogen atom ([H]), 419
- C-H: C#CCCCS([CH2])(=O)=O + hydrogen atom ([H]), 434